# Conformers (computed, isolated molecules, atoms numbered as in the SMILES, hydrogens last, machine-learned potential, ±0.1 kcal/mol)

## CC[C@@]1(Cc2cccc(COc3ccnnn3)c2)CCO[C@H]1CO

{"conformer": "1", "shape": "C1-C2-C3-C4 -64°; C2-C3-C4-C5 -64°; C3-C4-C5-C6 85°; C8-C9-C10-O11 69°; C9-C10-O11-C12 77°", "delta_e_kcal_per_mol": 0.00}
{"conformer": "2", "shape": "C1-C2-C3-C4 60°; C2-C3-C4-C5 66°; C3-C4-C5-C6 93°; C8-C9-C10-O11 -100°; C9-C10-O11-C12 -179°; hydrogen bond O24-H···O21 2.19 Å", "delta_e_kcal_per_mol": 0.08}
{"conformer": "3", "shape": "C1-C2-C3-C4 -170°; C2-C3-C4-C5 -62°; C3-C4-C5-C6 88°; C8-C9-C10-O11 111°; C9-C10-O11-C12 -78°", "delta_e_kcal_per_mol": 0.85}
{"conformer": "4", "shape": "C1-C2-C3-C4 -63°; C2-C3-C4-C5 -64°; C3-C4-C5-C6 83°; C8-C9-C10-O11 -45°; C9-C10-O11-C12 178°", "delta_e_kcal_per_mol": 1.00}
{"conformer": "5", "shape": "C1-C2-C3-C4 42°; C2-C3-C4-C5 176°; C3-C4-C5-C6 -92°; C8-C9-C10-O11 -109°; C9-C10-O11-C12 78°", "delta_e_kcal_per_mol": 1.67}

## O[C@@H]1Cc2cc(C(F)F)nnc2S1

{"conformer": "1", "shape": "H14-O1-C2-C3 164°; C5-C6-C7-F8 -58°", "delta_e_kcal_per_mol": 0.00}
{"conformer": "2", "shape": "H14-O1-C2-C3 -166°; C5-C6-C7-F8 -57°", "delta_e_kcal_per_mol": 2.86}
{"conformer": "3", "shape": "H14-O1-C2-C3 -77°; C5-C6-C7-F8 60°", "delta_e_kcal_per_mol": 3.12}

## COC(=O)CC=O

{"conformer": "1", "shape": "C1-O2-C3-O4 0°; O2-C3-C5-C6 174°; C3-C5-C6-O7 -139°", "delta_e_kcal_per_mol": 0.00}
{"conformer": "2", "shape": "C1-O2-C3-O4 4°; O2-C3-C5-C6 80°; C3-C5-C6-O7 2°", "delta_e_kcal_per_mol": 0.35}
{"conformer": "3", "shape": "C1-O2-C3-O4 0°; O2-C3-C5-C6 -27°; C3-C5-C6-O7 131°", "delta_e_kcal_per_mol": 0.73}
{"conformer": "4", "shape": "C1-O2-C3-O4 -178°; O2-C3-C5-C6 -177°; C3-C5-C6-O7 134°", "delta_e_kcal_per_mol": 7.46}
{"conformer": "5", "shape": "C1-O2-C3-O4 -178°; O2-C3-C5-C6 -89°; C3-C5-C6-O7 118°", "delta_e_kcal_per_mol": 7.47}

## C[C@@H](CCc1cccnc1)[C@@H]1COCN1/C=N/O

{"conformer": "1", "shape": "C1-C2-C3-C4 -70°; C2-C3-C4-C5 -53°; C3-C4-C5-C6 119°; C1-C2-C11-C12 -53°; C14-N15-C16-N17 170°; hydrogen bond O18-H···N9 2.11 Å", "delta_e_kcal_per_mol": 0.00}
{"conformer": "2", "shape": "C1-C2-C3-C4 -62°; C2-C3-C4-C5 -58°; C3-C4-C5-C6 111°; C1-C2-C11-C12 174°; C14-N15-C16-N17 153°", "delta_e_kcal_per_mol": 0.60}
{"conformer": "3", "shape": "C1-C2-C3-C4 46°; C2-C3-C4-C5 176°; C3-C4-C5-C6 78°; C1-C2-C11-C12 56°; C14-N15-C16-N17 157°", "delta_e_kcal_per_mol": 2.35}
{"conformer": "4", "shape": "C1-C2-C3-C4 53°; C2-C3-C4-C5 65°; C3-C4-C5-C6 -119°; C1-C2-C11-C12 171°; C14-N15-C16-N17 -16°", "delta_e_kcal_per_mol": 2.52}

## C[C@@H](CCc1cccnc1)[C@H]1COCN1/C=N\O

{"conformer": "1", "shape": "C1-C2-C3-C4 -161°; C2-C3-C4-C5 51°; C3-C4-C5-C6 66°; C1-C2-C11-C12 63°; C14-N15-C16-N17 54°", "delta_e_kcal_per_mol": 0.00}
{"conformer": "2", "shape": "C1-C2-C3-C4 -62°; C2-C3-C4-C5 -56°; C3-C4-C5-C6 115°; C1-C2-C11-C12 62°; C14-N15-C16-N17 50°", "delta_e_kcal_per_mol": 0.60}
{"conformer": "3", "shape": "C1-C2-C3-C4 -63°; C2-C3-C4-C5 -176°; C3-C4-C5-C6 85°; C1-C2-C11-C12 -53°; C14-N15-C16-N17 32°", "delta_e_kcal_per_mol": 0.97}
{"conformer": "4", "shape": "C1-C2-C3-C4 52°; C2-C3-C4-C5 173°; C3-C4-C5-C6 99°; C1-C2-C11-C12 -177°; C14-N15-C16-N17 37°", "delta_e_kcal_per_mol": 1.01}
{"conformer": "5", "shape": "C1-C2-C3-C4 -176°; C2-C3-C4-C5 54°; C3-C4-C5-C6 -114°; C1-C2-C11-C12 -62°; C14-N15-C16-N17 42°", "delta_e_kcal_per_mol": 1.04}

## Nc1nnncc1C(=O)NB(O)O

{"conformer": "1", "shape": "H14-N1-C2-N3 176°; C6-C7-C8-O9 -169°; C7-C8-N10-B11 -178°; C8-N10-B11-O12 -179°; N10-B11-O12-H18 -180°; hydrogen bond N1-H···O9 1.97 Å; hydrogen bond O13-H···O9 1.89 Å", "delta_e_kcal_per_mol": 0.00}
{"conformer": "2", "shape": "H14-N1-C2-N3 -8°; C6-C7-C8-O9 148°; C7-C8-N10-B11 -36°; C8-N10-B11-O12 8°; N10-B11-O12-H18 179°; hydrogen bond N1-H···O9 2.04 Å", "delta_e_kcal_per_mol": 10.09}